**Acidities (computed, gas phase, 298.15 K, from a machine-learned potential, ±0.02 eV)**

CS(=O)C1NC(=O)C1OC(F)(F)F

ion formed                      atom  deprotonation enthalpy (eV)
CS(=O)C1[N-]C(=O)C1OC(F)(F)F    N     14.454
CS(=O)C1NC(=O)[C-]1OC(F)(F)F    C     15.026
CS(=O)[C-]1NC(=O)C1OC(F)(F)F    C     15.435
[CH2-]S(=O)C1NC(=O)C1OC(F)(F)F  C     15.442

CS(=O)C1NC(=O)C1c1ccco1

ion formed                    atom  deprotonation enthalpy (eV)
CS(=O)C1[N-]C(=O)C1c1ccco1    N     14.797
CS(=O)C1NC(=O)[C-]1c1ccco1    C     14.908
[CH2-]S(=O)C1NC(=O)C1c1ccco1  C     15.687
CS(=O)[C-]1NC(=O)C1c1ccco1    C     15.750

CSC1C(=O)NC1CF

ion formed         atom  deprotonation enthalpy (eV)
CSC1C(=O)[N-]C1CF  N     14.977
CS[C-]1C(=O)NC1CF  C     15.406

CSC1C(=O)NC1CO

ion formed         atom  deprotonation enthalpy (eV)
CSC1C(=O)[N-]C1CO  N     14.888
CS[C-]1C(=O)NC1CO  C     15.433
CSC1C(=O)NC1C[O-]  O     15.636

CSC1NC(=O)C1OC(F)(F)F

ion formed                atom  deprotonation enthalpy (eV)
CSC1[N-]C(=O)C1OC(F)(F)F  N     14.671
CSC1NC(=O)[C-]1OC(F)(F)F  C     15.297

CSC1NC(=O)C1c1ccncc1

ion formed               atom  deprotonation enthalpy (eV)
CSC1NC(=O)[C-]1c1ccncc1  C     14.722
CSC1[N-]C(=O)C1c1ccncc1  N     14.827

C[Si](C)(C)C1CC(=O)N1

ion formed                 atom  deprotonation enthalpy (eV)
C[Si](C)(C)C1CC(=O)[N-]1   N     15.418
C[Si](C)(C)C1[CH-]C(=O)N1  C     16.115

C[Si](C)(C)C1NC(=O)C1Cc1ccccc1

ion formed                         atom  deprotonation enthalpy (eV)
C[Si](C)(C)C1[N-]C(=O)C1Cc1ccccc1  N     15.324
C[Si](C)(C)C1NC(=O)[C-]1Cc1ccccc1  C     15.973

Cc1ccc(C2CC(=O)N2)cc1

ion formed                 atom  deprotonation enthalpy (eV)
Cc1ccc(C2CC(=O)[N-]2)cc1   N     15.372
Cc1ccc(C2[CH-]C(=O)N2)cc1  C     16.072

Cc1ccc(C2NC(=O)C2C2CCC2)cc1

ion formed                      atom  deprotonation enthalpy (eV)
Cc1ccc(C2[N-]C(=O)C2C2CCC2)cc1  N     15.294
Cc1ccc(C2NC(=O)[C-]2C2CCC2)cc1  C     15.973

Cc1ccc(C2NC(=O)C2OC(F)(F)F)cc1

ion formed                         atom  deprotonation enthalpy (eV)
Cc1ccc(C2[N-]C(=O)C2OC(F)(F)F)cc1  N     14.851
Cc1ccc(C2NC(=O)[C-]2OC(F)(F)F)cc1  C     15.608

Cc1ccc(C2NC(=O)C2[Si](C)(C)C)cc1

ion formed                           atom  deprotonation enthalpy (eV)
Cc1ccc(C2[N-]C(=O)C2[Si](C)(C)C)cc1  N     15.267
Cc1ccc(C2NC(=O)[C-]2[Si](C)(C)C)cc1  C     15.611